Geometry (computed, gas phase, Å, at the energy minimum):

O=C(O)C/C=C\C(=O)OCF, C6H7FO4

Rotational constants (GHz): 3.413, 0.392, 0.364

18
C6H7FO4
O -1.891 -0.138 -3.322
C -0.875 -0.635 -2.913
O -0.091 -1.424 -3.671
C -0.303 -0.482 -1.529
C -1.123 0.430 -0.676
C -0.859 0.771 0.591
C 0.310 0.267 1.324
O 1.135 -0.508 0.916
O 0.344 0.799 2.582
C 1.450 0.437 3.358
F 2.502 1.253 3.052
H -0.515 -1.478 -4.537
H -0.212 -1.473 -1.084
H 0.727 -0.133 -1.615
H -2.004 0.845 -1.148
H -1.509 1.447 1.125
H 1.746 -0.588 3.157
H 1.168 0.610 4.390

C/N=C(/C[S@](C)=O)Oc1ccccc1, C10H13NO2S

Rotational constants (GHz): 0.961, 0.448, 0.353

27
C10H13NO2S
C 0.125 3.146 -1.051
N -0.395 2.436 0.109
C -0.323 1.173 0.095
C -0.787 0.377 1.274
S 0.538 0.177 2.525
C 0.579 1.874 3.095
O 1.808 -0.053 1.795
O 0.244 0.517 -0.961
C 0.048 -0.847 -1.127
C -1.131 -1.294 -1.710
C -1.301 -2.656 -1.931
C -0.297 -3.551 -1.577
C 0.879 -3.083 -1.000
C 1.060 -1.724 -0.768
H -0.171 4.189 -0.982
H 1.214 3.091 -1.075
H -0.246 2.725 -1.986
H -1.083 -0.634 1.007
H -1.611 0.889 1.765
H -0.355 2.100 3.607
H 1.413 1.927 3.791
H 0.724 2.537 2.246
H -1.892 -0.578 -1.988
H -2.215 -3.014 -2.383
H -0.431 -4.609 -1.753
H 1.659 -3.777 -0.723
H 1.948 -1.335 -0.293

C[C@H](CCC(N)=O)C1CC1, C8H15NO

Rotational constants (GHz): 1.824, 0.923, 0.734

25
C8H15NO
C -0.633 -1.593 -1.924
C -0.289 -0.620 -0.802
C 0.904 0.242 -1.215
C 1.309 1.295 -0.195
C 0.235 2.345 0.010
N 0.254 2.960 1.225
O -0.584 2.631 -0.842
C -0.037 -1.367 0.485
C -0.404 -0.758 1.810
C -1.206 -1.904 1.257
H -1.503 -2.195 -1.666
H 0.202 -2.273 -2.107
H -0.844 -1.062 -2.852
H -1.146 0.043 -0.644
H 0.667 0.742 -2.154
H 1.761 -0.411 -1.403
H 2.199 1.825 -0.545
H 1.565 0.838 0.762
H 0.985 2.783 1.886
H -0.354 3.745 1.368
H 0.851 -1.991 0.480
H -0.862 0.221 1.798
H 0.234 -0.951 2.660
H -2.191 -1.680 0.874
H -1.112 -2.867 1.736

CC[P@H]c1cccs1, C6H9PS

Rotational constants (GHz): 2.619, 0.941, 0.914

17
C6H9PS
C 0.186 -2.372 0.050
C -0.706 -1.742 -1.012
P 0.122 -0.282 -1.792
C 0.060 0.911 -0.432
C 1.153 1.450 0.200
C 0.813 2.322 1.269
C -0.539 2.434 1.435
S -1.391 1.483 0.298
H 0.390 -1.664 0.853
H -0.289 -3.249 0.488
H 1.141 -2.680 -0.375
H -1.667 -1.454 -0.587
H -0.901 -2.453 -1.818
H -0.999 0.194 -2.509
H 2.165 1.226 -0.104
H 1.533 2.844 1.880
H -1.071 3.034 2.154

S[C@H]1CCC[C@@H]1c1ccccc1, C11H14S

Rotational constants (GHz): 1.390, 0.549, 0.461

26
C11H14S
S 0.909 2.362 -1.395
C 0.880 1.463 0.173
C 0.827 2.426 1.356
C 0.346 1.553 2.533
C -0.267 0.284 1.898
C -0.354 0.583 0.393
C -0.432 -0.618 -0.506
C -1.486 -0.762 -1.406
C -1.556 -1.860 -2.259
C -0.563 -2.831 -2.225
C 0.499 -2.697 -1.336
C 0.562 -1.601 -0.485
H 0.853 1.283 -2.187
H 1.778 0.845 0.239
H 0.097 3.207 1.137
H 1.784 2.910 1.542
H 1.174 1.292 3.189
H -0.381 2.091 3.139
H 0.383 -0.575 2.061
H -1.242 0.030 2.312
H -1.229 1.213 0.205
H -2.256 -0.003 -1.440
H -2.383 -1.953 -2.949
H -0.614 -3.685 -2.886
H 1.277 -3.446 -1.305
H 1.394 -1.511 0.202

CO[C@](O)(Br)C[N+](=O)[O-], C3H6BrNO4

Rotational constants (GHz): 1.591, 0.929, 0.724

15
C3H6BrNO4
C 1.634 -0.602 -1.728
O 1.013 0.348 -0.857
C -0.011 -0.124 -0.113
O 0.316 -1.283 0.518
Br -1.631 -0.460 -1.309
C -0.407 1.021 0.809
N -1.604 0.708 1.642
O -2.413 1.594 1.810
O -1.673 -0.415 2.138
H 2.404 -0.048 -2.252
H 2.071 -1.416 -1.157
H 0.900 -0.988 -2.433
H -0.369 -1.446 1.185
H -0.640 1.911 0.240
H 0.410 1.200 1.507